Deprotonation enthalpies of C=CC(=C)C(=O)C1CNC1CC(=O)c1ccncc1 (calculated, isolated molecules, 298.15 K, ±3 kJ/mol)

ion formed,atom,deprotonation enthalpy (kJ/mol)
C=CC(=C)C(=O)C1CNC1[CH-]C(=O)c1ccncc1,C,1434
C=CC(=C)C(=O)[C-]1CNC1CC(=O)c1ccncc1,C,1460
C=CC(=C)C(=O)C1C[N-]C1CC(=O)c1ccncc1,N,1557